Vibrations, computed (gas phase, harmonic)

c1ncnc(O[C@H]2CC[C@@H]3NCCC[C@@H]3C2)n1, C12H18N4O:

Harmonic vibrations (cm^-1): 29, 43, 62, 121, 129, 171, 200, 230, 270, 282, 324, 370, 373, 401, 417, 469, 487, 551, 558, 573, 598, 631, 652, 703, 738, 796, 841, 845, 865, 877, 892, 897, 909, 951, 977, 990, 1005, 1011, 1030, 1045, 1046, 1056, 1082, 1094, 1107, 1140, 1154, 1169, 1172, 1188, 1198, 1211, 1233, 1253, 1272, 1298, 1310, 1314, 1337, 1349, 1355, 1362, 1372, 1380, 1384, 1392, 1393, 1400, 1406, 1422, 1426, 1479, 1485, 1488, 1490, 1497, 1502, 1508, 1510, 1592, 1620, 3009, 3013, 3021, 3022, 3025, 3030, 3041, 3060, 3066, 3075, 3088, 3090, 3094, 3102, 3112, 3188, 3192, 3499
Zero-point energy: 190.8 kcal/mol
Entropy at 298.15 K (vibrations below 60 cm^-1 counted as 60): 491.2 J/(mol K)
Rotational constants (GHz): 1.111, 0.238, 0.218

CC(C)(CN)CC(N)=O, C6H14N2O:

Harmonic vibrations (cm^-1): 59, 126, 163, 188, 230, 241, 270, 288, 314, 336, 380, 425, 449, 488, 512, 567, 649, 715, 798, 872, 896, 907, 943, 955, 965, 1021, 1049, 1083, 1117, 1141, 1192, 1245, 1263, 1302, 1323, 1353, 1395, 1406, 1421, 1438, 1484, 1490, 1498, 1510, 1514, 1524, 1636, 1659, 1759, 2994, 3025, 3032, 3062, 3071, 3098, 3104, 3108, 3118, 3124, 3502, 3522, 3582, 3691
Zero-point energy: 129.5 kcal/mol
Entropy at 298.15 K (vibrations below 60 cm^-1 counted as 60): 410.2 J/(mol K)
Rotational constants (GHz): 2.091, 1.358, 1.027

C/N=C/C=C\C(C)C, C7H13N:

Harmonic vibrations (cm^-1): 28, 105, 120, 159, 213, 230, 249, 282, 309, 338, 418, 518, 530, 643, 797, 838, 932, 949, 964, 976, 1016, 1033, 1080, 1134, 1139, 1151, 1197, 1210, 1271, 1328, 1343, 1382, 1401, 1418, 1441, 1449, 1488, 1494, 1496, 1506, 1510, 1517, 1666, 1707, 2990, 3026, 3029, 3031, 3067, 3088, 3102, 3109, 3110, 3118, 3120, 3128, 3184
Zero-point energy: 117.3 kcal/mol
Entropy at 298.15 K (vibrations below 60 cm^-1 counted as 60): 403.5 J/(mol K)
Rotational constants (GHz): 4.410, 0.800, 0.794

NC(=O)CC(=O)Nc1cccc(S)c1, C9H10N2O2S:

Harmonic vibrations (cm^-1): 25, 40, 72, 73, 105, 131, 159, 186, 252, 258, 288, 317, 369, 408, 427, 443, 489, 554, 567, 594, 631, 677, 695, 697, 767, 774, 792, 888, 900, 905, 925, 950, 968, 982, 982, 1013, 1099, 1113, 1134, 1188, 1200, 1259, 1281, 1290, 1316, 1351, 1417, 1465, 1467, 1514, 1598, 1632, 1641, 1653, 1737, 1760, 2718, 3060, 3138, 3180, 3189, 3206, 3242, 3473, 3608, 3752
Zero-point energy: 114.3 kcal/mol
Entropy at 298.15 K (vibrations below 60 cm^-1 counted as 60): 495.2 J/(mol K)
Rotational constants (GHz): 1.418, 0.278, 0.237

C=C[C@H](Br)CCC(=O)O, C6H9BrO2:

Harmonic vibrations (cm^-1): 35, 44, 78, 105, 183, 243, 253, 309, 346, 403, 509, 535, 581, 627, 661, 705, 821, 870, 947, 954, 994, 1012, 1042, 1120, 1156, 1160, 1201, 1235, 1276, 1317, 1323, 1336, 1404, 1432, 1465, 1465, 1473, 1688, 1812, 3046, 3063, 3095, 3108, 3138, 3149, 3163, 3245, 3770
Zero-point energy: 89.9 kcal/mol
Entropy at 298.15 K (vibrations below 60 cm^-1 counted as 60): 426.7 J/(mol K)
Rotational constants (GHz): 1.465, 0.689, 0.531

COC(=O)CC(=O)/N=C/O, C5H7NO4:

Harmonic vibrations (cm^-1): 28, 45, 66, 138, 151, 168, 202, 214, 292, 368, 394, 521, 594, 619, 650, 689, 783, 915, 930, 976, 1025, 1042, 1132, 1186, 1207, 1215, 1240, 1300, 1366, 1373, 1408, 1454, 1480, 1497, 1509, 1708, 1774, 1795, 3069, 3085, 3144, 3152, 3170, 3186, 3763
Zero-point energy: 80.1 kcal/mol
Entropy at 298.15 K (vibrations below 60 cm^-1 counted as 60): 430.9 J/(mol K)
Rotational constants (GHz): 2.344, 0.749, 0.628